Bond strengths of O=C(O)Oc1nnn(CCOC(CSc2ncco2)C(=O)O)n1 (calculated, gas phase, 298.15 K, ±3 kJ/mol)

bond	radicals formed	bond dissociation enthalpy (kJ/mol)
C-O	O=[C]Oc1nnn(CCOC(CSc2ncco2)C(=O)O)n1 + [OH]	472
C-O	O=[C]O + [O]c1nnn(CCOC(CSc2ncco2)C(=O)O)n1	331
C-O	[O]C(=O)O + O=C(O)C(CSc1ncco1)OCCn1n[c]nn1	446
C-N	O=C(O)OC1=N[N]N=N1 + [CH2]COC(CSc1ncco1)C(=O)O	429
C-C	[CH2]n1nnc(OC(=O)O)n1 + [CH2]OC(CSc1ncco1)C(=O)O	362
C-O	[CH2]Cn1nnc(OC(=O)O)n1 + [O]C(CSc1ncco1)C(=O)O	378
C-O	[O]CCn1nnc(OC(=O)O)n1 + O=C(O)[CH]CSc1ncco1	339
C-C	O=C(O)[CH]OCCn1nnc(OC(=O)O)n1 + [CH2]Sc1ncco1	316
C-S	[CH2]C(OCCn1nnc(OC(=O)O)n1)C(=O)O + [S]c1ncco1	283
C-S	O=C(O)Oc1nnn(CCOC(C[S])C(=O)O)n1 + [c]1ncco1	389
C-C	O=C(O)Oc1nnn(CCO[CH]CSc2ncco2)n1 + O=[C]O	371
C-O	O=[C]C(CSc1ncco1)OCCn1nnc(OC(=O)O)n1 + [OH]	453
O-H	[O]C(=O)Oc1nnn(CCOC(CSc2ncco2)C(=O)O)n1 + [H]	469
C-H	O=C(O)Oc1nnn([CH]COC(CSc2ncco2)C(=O)O)n1 + [H]	407
C-H	O=C(O)Oc1nnn(C[CH]OC(CSc2ncco2)C(=O)O)n1 + [H]	399
C-H	O=C(O)Oc1nnn(CCO[C](CSc2ncco2)C(=O)O)n1 + [H]	379
C-H	O=C(O)Oc1nnn(CCOC([CH]Sc2ncco2)C(=O)O)n1 + [H]	402
C-H	O=C(O)Oc1nnn(CCOC(CSc2n[c]co2)C(=O)O)n1 + [H]	498
C-H	O=C(O)Oc1nnn(CCOC(CSc2nc[c]o2)C(=O)O)n1 + [H]	507
O-H	[O]C(=O)C(CSc1ncco1)OCCn1nnc(OC(=O)O)n1 + [H]	471